## Bonds broken and formed (calculated, gas phase, 298.15 K, bond dissociation enthalpies in kJ/mol, ±3 kJ/mol)

Cc1cc2ccc(S(C)(=O)=O)cc2o1 + CCl → CC + CS(=O)(=O)c1ccc2cc(Cl)oc2c1: ΔH 27.7 kJ/mol
  broken: C-C in Cc1cc2ccc(S(C)(=O)=O)cc2o1 477.8, C-Cl in CCl 349.7
  formed: C-C in CC 376.5, C-Cl in CS(=O)(=O)c1ccc2cc(Cl)oc2c1 423.3